Calculated bond dissociation enthalpy by substituent (gas phase, 298.15 K, ±2 kJ/mol):

| substituent | molecule | product | bond dissociation enthalpy (kJ/mol) |
| --- | --- | --- | --- |
| carbamoyl | CN(C)N1CCN(C(N)=O)CC1 | CN(C)N1C[CH]N(C(N)=O)CC1 + [H] | 395 |
| tert-butyl | CN(C)N1CCN(C(C)(C)C)CC1 | CN(C)N1C[CH]N(C(C)(C)C)CC1 + [H] | 387 |
| trifluoromethyl | CN(C)N1CCN(C(F)(F)F)CC1 | CN(C)N1C[CH]N(C(F)(F)F)CC1 + [H] | 404 |
| carboxy | CN(C)N1CCN(C(=O)O)CC1 | CN(C)N1C[CH]N(C(=O)O)CC1 + [H] | 413 |
| H | CN(C)N1CCNCC1 | CN(C)N1C[CH]NCC1 + [H] | 390 |
| dimethylamino | CN(C)N1CCN(N(C)C)CC1 | CN(C)N1[CH]CN(N(C)C)CC1 + [H] | 391 |
| cyano | CN(C)N1CCN(C#N)CC1 | CN(C)N1C[CH]N(C#N)CC1 + [H] | 402 |
| ethyl | CCN1CCN(N(C)C)CC1 | CCN1[CH]CN(N(C)C)CC1 + [H] | 391 |
| methoxycarbonyl | COC(=O)N1CCN(N(C)C)CC1 | COC(=O)N1[CH]CN(N(C)C)CC1 + [H] | 408 |
| hydroxymethyl | CN(C)N1CCN(CO)CC1 | CN(C)N1C[CH]N(CO)CC1 + [H] | 392 |
| acetoxy | CC(=O)ON1CCN(N(C)C)CC1 | CC(=O)ON1[CH]CN(N(C)C)CC1 + [H] | 402 |
| methoxy | CON1CCN(N(C)C)CC1 | CON1[CH]CN(N(C)C)CC1 + [H] | 404 |
| aminomethyl | CN(C)N1CCN(CN)CC1 | CN(C)N1C[CH]N(CN)CC1 + [H] | 389 |
| cyclopropyl | CN(C)N1CCN(C2CC2)CC1 | CN(C)N1C[CH]N(C2CC2)CC1 + [H] | 393 |
| formyl | CN(C)N1CCN(C=O)CC1 | CN(C)N1C[CH]N(C=O)CC1 + [H] | 396 |
| hydroxy | CN(C)N1CCN(O)CC1 | CN(C)N1C[CH]N(O)CC1 + [H] | 404 |
| methylsulfonyl | CN(C)N1CCN(S(C)(=O)=O)CC1 | CN(C)N1C[CH]N(S(C)(=O)=O)CC1 + [H] | 400 |
| benzyl | CN(C)N1CCN(Cc2ccccc2)CC1 | CN(C)N1C[CH]N(Cc2ccccc2)CC1 + [H] | 391 |
| ethynyl | C#CN1CCN(N(C)C)CC1 | C#CN1[CH]CN(N(C)C)CC1 + [H] | 397 |
| methyl | CN1CCN(N(C)C)CC1 | CN1[CH]CN(N(C)C)CC1 + [H] | 391 |

| substituent | molecule | product | bond dissociation enthalpy (kJ/mol) |
| --- | --- | --- | --- |
| hydroxymethyl | 3-hydroxymethylpyridine (OCc1cccnc1) | OCc1[c]ccnc1 + [H] | 471 |
| dihydroxyboryl | 3-dihydroxyborylpyridine (OB(O)c1cccnc1) | OB(O)c1[c]ccnc1 + [H] | 460 |
| aminomethyl | 3-aminomethylpyridine (NCc1cccnc1) | NCc1[c]ccnc1 + [H] | 469 |
| methoxymethyl | 3-methoxymethylpyridine (COCc1cccnc1) | COCc1[c]ccnc1 + [H] | 470 |
| methoxy | 3-methoxypyridine (COc1cccnc1) | COc1[c]ccnc1 + [H] | 469 |
| acetamido | 3-acetamidopyridine (CC(=O)Nc1cccnc1) | CC(=O)Nc1[c]ccnc1 + [H] | 473 |
| carboxy | 3-carboxypyridine (O=C(O)c1cccnc1) | O=C(O)c1[c]ccnc1 + [H] | 475 |
| carbamoyl | 3-carbamoylpyridine (NC(=O)c1cccnc1) | NC(=O)c1[c]ccnc1 + [H] | 464 |
| methoxycarbonyl | 3-methoxycarbonylpyridine (COC(=O)c1cccnc1) | COC(=O)c1[c]ccnc1 + [H] | 474 |
| phenoxy | 3-phenoxypyridine (c1ccc(Oc2cccnc2)cc1) | [c]1ccncc1Oc1ccccc1 + [H] | 473 |
| benzyl | 3-benzylpyridine (c1ccc(Cc2cccnc2)cc1) | [c]1ccncc1Cc1ccccc1 + [H] | 470 |
| 2-oxopropyl | 3-(2-oxopropyl)pyridine (CC(=O)Cc1cccnc1) | CC(=O)Cc1[c]ccnc1 + [H] | 471 |
| dimethylamino | 3-dimethylaminopyridine (CN(C)c1cccnc1) | CN(C)c1[c]ccnc1 + [H] | 463 |
| cyano | 3-cyanopyridine (N#Cc1cccnc1) | N#Cc1[c]ccnc1 + [H] | 477 |
| mercapto | 3-mercaptopyridine (Sc1cccnc1) | Sc1[c]ccnc1 + [H] | 471 |
| 4-pyridyl | 3-(4-pyridyl)pyridine (c1cncc(-c2ccncc2)c1) | [c]1ccncc1-c1ccncc1 + [H] | 469 |
| 4-cyanophenyl | 3-(4-cyanophenyl)pyridine (N#Cc1ccc(-c2cccnc2)cc1) | N#Cc1ccc(-c2[c]ccnc2)cc1 + [H] | 469 |
| isopropenyl | 3-isopropenylpyridine (C=C(C)c1cccnc1) | C=C(C)c1[c]ccnc1 + [H] | 465 |
| vinyl | 3-vinylpyridine (C=Cc1cccnc1) | C=Cc1[c]ccnc1 + [H] | 467 |
| dimethylphosphino | 3-dimethylphosphinopyridine (CP(C)c1cccnc1) | CP(C)c1[c]ccnc1 + [H] | 463 |

| substituent | molecule | product | bond dissociation enthalpy (kJ/mol) |
| --- | --- | --- | --- |
| ethynyl | C#CCc1cccc(C(F)F)c1 | C#C[CH2] + FC(F)c1c[c]ccc1 | 380 |
| 4-fluorophenyl | Fc1ccc(Cc2cccc(C(F)F)c2)cc1 | [CH2]c1ccc(F)cc1 + FC(F)c1c[c]ccc1 | 381 |
| hydroxy | OCc1cccc(C(F)F)c1 | [CH2]O + FC(F)c1c[c]ccc1 | 416 |
| amino | NCc1cccc(C(F)F)c1 | [CH2]N + FC(F)c1c[c]ccc1 | 400 |
| chloro | FC(F)c1cccc(CCl)c1 | FC(F)c1c[c]ccc1 + [CH2]Cl | 422 |
| H | Cc1cccc(C(F)F)c1 | [CH3] + FC(F)c1c[c]ccc1 | 434 |
| 4-pyridyl | FC(F)c1cccc(Cc2ccncc2)c1 | FC(F)c1c[c]ccc1 + [CH2]c1ccncc1 | 385 |